Calculated positions (Å), a relaxed molecule. Atoms in the order of the SMILES, hydrogens last

atom x y z
C1 -1.416 2.132 0.500
S2 -1.525 0.574 -0.375
O3 -2.287 -0.364 0.484
C4 0.235 0.065 -0.272
C5 0.694 0.026 1.168
O6 1.120 0.996 1.743
C7 0.306 -1.297 -0.940
C8 1.692 -1.877 -0.928
O9 2.631 -1.350 -0.380
H10 -2.416 2.558 0.458
H11 -1.117 1.960 1.530
H12 -0.706 2.783 -0.004
H13 0.808 0.823 -0.807
H14 0.575 -0.940 1.682
H15 -0.041 -1.253 -1.975
H16 -0.364 -1.999 -0.433
H17 1.813 -2.840 -1.452

SMILES: C[S@](=O)[C@@H](C=O)CC=O